## Electron affinities of radicals (calculated, isolated molecules, 298.15 K, machine-learned potential, ±2 kJ/mol)

| radical | anion | electron affinity (kJ/mol) |
| --- | --- | --- |
| [O]B(O)CN(C=O)Cc1ccccc1 | O=CN(CB([O-])O)Cc1ccccc1 | 318 |
| O=CN([CH]C(=O)O)Cc1ccc(F)cc1 | O=CN([CH-]C(=O)O)Cc1ccc(F)cc1 | 214 |
| [O]C(=O)CN(C=O)Cc1ccc(F)cc1 | O=CN(CC(=O)[O-])Cc1ccc(F)cc1 | 396 |
| O=CN(C[CH]C(=O)O)CC(F)(F)F | O=CN(C[CH-]C(=O)O)CC(F)(F)F | 249 |
| [O]C(=O)CCN(C=O)CC(F)(F)F | O=CN(CCC(=O)[O-])CC(F)(F)F | 386 |
| [O]CCCN(C=O)CC(F)(F)F | O=CN(CCC[O-])CC(F)(F)F | 263 |